Geometry (computed, isolated molecules, Å, at the energy minimum)

CN[C@@H]1C[C@H](C)[C@]1(C)F, C7H14FN:

Rotational constants (GHz): 2.549, 1.247, 1.058

23
C7H14FN
H 0.4629 2.8874 -0.3270
H 1.3601 2.7545 1.1849
C -0.1572 1.2405 0.9082
C -0.4471 -2.4480 -1.5320
H 2.4878 0.0143 1.1235
H -2.3936 0.8554 0.7437
N -1.1365 -1.1809 -1.3334
H 0.6451 -2.3694 -1.5017
H -0.2925 3.3681 1.1952
C 0.5644 0.0852 0.1868
C -0.8327 -0.5551 -0.0789
F 1.0569 0.5496 -1.0411
C -1.4603 0.8241 0.1878
H -0.7336 -2.8679 -2.4937
H -0.8907 -0.5418 -2.0785
H -0.2217 0.9839 1.9680
C 0.3755 2.6436 0.7300
H 1.2930 -1.0995 1.8039
H -1.5773 1.3732 -0.7473
H -0.7597 -3.1464 -0.7557
H -1.0605 -1.2517 0.7317
C 1.6672 -0.6608 0.8797
H 2.0506 -1.4584 0.2459

C=C(C)/C=C/C=C/C(F)(F)F, C8H9F3:

Rotational constants (GHz): 3.314, 0.338, 0.325

20
C8H9F3
C 2.5234 1.4233 -0.1553
C -0.0917 0.0709 0.1561
H 3.7344 0.4010 -2.3608
H 0.4247 -1.0106 -1.5622
F -4.5314 -0.0503 1.4854
F -3.6057 -1.5479 2.7187
F -3.7778 -1.8621 0.5930
C -2.2090 -0.2738 1.3432
H 2.4028 -0.7934 -2.8294
C 0.7345 -0.2439 -0.8593
H 2.6013 1.0317 0.8596
H 0.1897 0.8329 0.8729
C 2.7651 -0.0298 -2.1549
H -1.9739 0.4761 2.0860
C -3.5265 -0.9391 1.5254
C 2.0349 0.3662 -1.1006
C -1.3741 -0.5731 0.3423
H -1.6593 -1.3340 -0.3738
H 1.8364 2.2698 -0.1269
H 3.5021 1.7860 -0.4593